# Computed tautomeric equilibria (isolated molecules, 298.15 K, ±1.5 to 4 kJ/mol)

| tautomer A | tautomer B | ΔH (A to B) (kJ/mol) | ΔG (A to B) (kJ/mol) |
| --- | --- | --- | --- |
| CSc1ccc2[nH]c(C(=N)O)nc2c1 | CSc1ccc2nc(C(N)=O)[nH]c2c1 | -51 | -54 |
| CSc1ccc2c(c1)=NC(=C(N)O)N=2 | CSc1ccc2nc(C(N)=O)[nH]c2c1 | -97 | -99 |
| CSc1ccc2c(c1)=NC(C(=N)O)N=2 | CSc1ccc2nc(C(N)=O)[nH]c2c1 | -209 | -210 |
| CSc1ccc2c(c1)=NC(C(N)=O)N=2 | CSc1ccc2nc(C(N)=O)[nH]c2c1 | -157 | -157 |
| C=CC(N=CCc1ccc([N+](=O)[O-])cc1)C1CC1 | C=CC(NC=Cc1ccc([N+](=O)[O-])cc1)C1CC1 | -2 | -3 |
| CC(C)(C)c1cccc(S(=O)(=O)NC=C(O)O)c1 | CC(C)(C)c1cccc(S(=O)(=O)NCC(=O)O)c1 | -81 | -82 |
| CS(=O)(=O)C1C=C1O | CS(=O)(=O)C1CC1=O | -77 | -76 |
| CS(=O)(=O)C1=C(O)C1 | CS(=O)(=O)C1CC1=O | -98 | -94 |
| COCc1cc[nH]n1 | COCc1ccn[nH]1 | 0 | 0 |
| CN=C(O)c1cccc(-c2ccccc2)c1 | CNC(=O)c1cccc(-c2ccccc2)c1 | -57 | -59 |
| N=c1c(OC(F)(F)F)n[nH]n1C#Cc1cccc2ncncc12 | Nc1c(OC(F)(F)F)nnn1C#Cc1cccc2ncncc12 | -75 | -76 |
| CC#CC(N)=COC(F)(F)F | CC#CC(=N)COC(F)(F)F | 0 | 1 |